# Tautomeric equilibria (computed, gas phase, 298.15 K, ±3 kJ/mol)

tautomer A: tautomer B | ΔH (A to B) (kJ/mol) | ΔG (A to B) (kJ/mol)
- CC(=O)NCC(=O)Nc1cccc(N)c1: CC(=O)NCC(O)=Nc1cccc(N)c1 | 55.5 | 56.3
- CC(=O)NCC(=O)Nc1cccc(N)c1: CC(O)=NCC(=O)Nc1cccc(N)c1 | 52.3 | 51.0
- CC(=O)NCC(=O)Nc1cccc(N)c1: C=C(O)NCC(O)=Nc1cccc(N)c1 | 160.5 | 164.4
- CC(=O)NCC(=O)Nc1cccc(N)c1: CC(O)=NCC(O)=Nc1cccc(N)c1 | 105.3 | 109.0
- CC(=O)NCC(=O)Nc1cccc(NC(C)=O)c1: C=C(O)Nc1cccc(NC(O)=CNC(C)=O)c1 | 192.8 | 197.6
- CC(=O)NCC(=O)Nc1cccc(NC(C)=O)c1: CC(=O)NCC(O)=Nc1cccc(NC(C)=O)c1 | 57.5 | 54.4
- CC(=O)NCC(=O)Nc1cccc(NC(C)=O)c1: C=C(O)NCC(O)=Nc1cccc(NC(=C)O)c1 | 266.5 | 272.0
- CC(=O)NCC(=O)Nc1cccc(NC(C)=O)c1: C=C(O)Nc1cccc(N=C(O)CNC(C)=O)c1 | 160.9 | 160.4
- CC(=O)NCC(=O)Nc1cccc(S(C)(=O)=O)c1: CC(O)=NCC(O)=Nc1cccc(S(C)(=O)=O)c1 | 106.7 | 105.5
- CC(=O)NCC(=O)Nc1cccc(S(C)(=O)=O)c1: C=C(O)NCC(O)=Nc1cccc(S(C)(=O)=O)c1 | 166.3 | 168.8
- CC(=O)NCC(=O)Nc1cccc(S(C)(=O)=O)c1: CC(O)=NCC(=O)Nc1cccc(S(C)(=O)=O)c1 | 54.7 | 53.3
- CC(=O)NCC(=O)Nc1cccc(S(C)(=O)=O)c1: C=C(O)NCC(=O)Nc1cccc(S(C)(=O)=O)c1 | 113.1 | 114.7
- CC(=O)Nc1cccc(NC(=O)CC(C)(C)C)c1: CC(O)=Nc1cccc(NC(=O)CC(C)(C)C)c1 | 43.3 | 45.4
- CC(=O)Nc1cccc(NC(=O)CC(C)(C)C)c1: CC(=O)Nc1cccc(NC(O)=CC(C)(C)C)c1 | 107.5 | 107.0
- CC(=O)Nc1cccc(NC(=O)CC(C)(C)C)c1: CC(O)=Nc1cccc(N=C(O)CC(C)(C)C)c1 | 87.9 | 91.1
- CC(=O)Nc1cccc(NC(=O)CC(C)(C)C)c1: C=C(O)Nc1cccc(NC(O)=CC(C)(C)C)c1 | 208.7 | 211.0
- CC(=O)Nc1cccc(NC(=O)CC(F)(F)F)c1: CC(O)=Nc1cccc(NC(=O)CC(F)(F)F)c1 | 42.0 | 43.9
- CC(=O)Nc1cccc(NC(=O)CC(F)(F)F)c1: C=C(O)Nc1cccc(NC(O)=CC(F)(F)F)c1 | 185.2 | 187.6
- CC(=O)Nc1cccc(NC(=O)CC(F)(F)F)c1: C=C(O)Nc1cccc(N=C(O)CC(F)(F)F)c1 | 149.5 | 151.6
- CC(=O)Nc1cccc(NC(=O)CC(F)(F)F)c1: CC(=O)Nc1cccc(N=C(O)CC(F)(F)F)c1 | 48.6 | 48.6
- CC(=O)Nc1cccc(NC(=O)CC=O)c1: C=C(O)Nc1cccc(N=C(O)C=CO)c1 | 140.1 | 147.5
- CC(=O)Nc1cccc(NC(=O)CC=O)c1: CC(O)=Nc1cccc(NC(=O)CC=O)c1 | 42.6 | 44.9
- CC(=O)Nc1cccc(NC(=O)CC=O)c1: CC(O)=Nc1cccc(NC(=O)C=CO)c1 | 36.8 | 42.2
- CC(=O)Nc1cccc(NC(=O)CC=O)c1: CC(O)=Nc1cccc(NC(O)=CC=O)c1 | 58.3 | 64.5
- CC(=O)Nc1cccc(NC(=O)CCO)c1: C=C(O)Nc1cccc(N=C(O)CCO)c1 | 147.2 | 150.7
- CC(=O)Nc1cccc(NC(=O)CCO)c1: CC(O)=Nc1cccc(N=C(O)CCO)c1 | 88.8 | 91.8
- CC(=O)Nc1cccc(NC(=O)CCO)c1: CC(=O)Nc1cccc(NC(O)=CCO)c1 | 100.5 | 101.0
- CC(=O)Nc1cccc(NC(=O)CCO)c1: CC(O)=Nc1cccc(NC(=O)CCO)c1 | 43.4 | 45.6
- CC(=O)Nc1cccc(NC(=O)CN(C)C)c1: C=C(O)Nc1cccc(NC(O)=CN(C)C)c1 | 199.4 | 200.8
- CC(=O)Nc1cccc(NC(=O)CN(C)C)c1: CC(=O)Nc1cccc(NC(O)=CN(C)C)c1 | 95.9 | 94.7
- CC(=O)Nc1cccc(NC(=O)CN(C)C)c1: CC(O)=Nc1cccc(N=C(O)CN(C)C)c1 | 105.5 | 107.9
- CC(=O)Nc1cccc(NC(=O)CN(C)C)c1: C=C(O)Nc1cccc(N=C(O)CN(C)C)c1 | 160.8 | 163.0
- CC(=O)Nc1cccc(NC(=O)CO)c1: C=C(O)Nc1cccc(NC(=O)CO)c1 | 103.2 | 105.5
- CC(=O)Nc1cccc(NC(=O)CO)c1: CC(=O)Nc1cccc(NC(O)C=O)c1 | 73.4 | 74.3
- CC(=O)Nc1cccc(NC(=O)CO)c1: CC(O)=Nc1cccc(N=C(O)CO)c1 | 92.8 | 95.8
- CC(=O)Nc1cccc(NC(=O)CO)c1: CC(O)=Nc1cccc(NC(O)=CO)c1 | 144.8 | 147.3
- CC(=O)Nc1cccc(NC(=O)CS(C)(=O)=O)c1: CC(O)=Nc1cccc(N=C(O)CS(C)(=O)=O)c1 | 98.1 | 101.1
- CC(=O)Nc1cccc(NC(=O)CS(C)(=O)=O)c1: CC(=O)Nc1cccc(NC(O)=CS(C)(=O)=O)c1 | 66.6 | 67.6
- CC(=O)Nc1cccc(NC(=O)CS(C)(=O)=O)c1: CC(=O)Nc1cccc(N=C(O)CS(C)(=O)=O)c1 | 51.1 | 52.5
- CC(=O)Nc1cccc(NC(=O)CS(C)(=O)=O)c1: CC(O)=Nc1cccc(NC(=O)CS(C)(=O)=O)c1 | 42.0 | 43.9
- CC(=O)Nc1cccc(NC(=O)CS)c1: C=C(O)Nc1cccc(N=C(O)CS)c1 | 156.1 | 158.2
- CC(=O)Nc1cccc(NC(=O)CS)c1: CC(=O)Nc1cccc(N=C(O)CS)c1 | 47.0 | 49.8
- CC(=O)Nc1cccc(NC(=O)CS)c1: CC(=O)Nc1cccc(NC(O)C=S)c1 | 121.9 | 122.7
- CC(=O)Nc1cccc(NC(=O)CS)c1: CC(O)=Nc1cccc(N=C(O)CS)c1 | 95.5 | 99.1
- CC(=O)OCC(=O)Nc1cccc(C(=O)O)c1: CC(=O)OC=C(O)Nc1cccc(C(=O)O)c1 | 106.5 | 106.5
- CC(=O)OCC(=O)Nc1cccc(C(=O)O)c1: C=C(O)OCC(=O)Nc1cccc(C(=O)O)c1 | 108.9 | 110.5
- CC(=O)OCC(=O)Nc1cccc(C(=O)O)c1: CC(=O)OCC(O)=Nc1cccc(C(=O)O)c1 | 53.6 | 56.0
- CC(=O)OCC(=O)Nc1cccc(C(=O)O)c1: C=C(O)OC=C(O)Nc1cccc(C(=O)O)c1 | 215.5 | 219.6